## Calculated effects of one substituent (gas phase, 298.15 K, ±2 kJ/mol)

### Bond dissociation enthalpy

substituent	molecule	product	bond dissociation enthalpy (kJ/mol)
H	CC(C)CCCO	[CH2]C(C)C + [CH2]CO	371.5
carbamoyl	CC(C)CC(CO)C(N)=O	[CH2]C(C)C + NC(=O)[CH]CO	354.1
mercapto	CC(C)CC(S)CO	[CH2]C(C)C + OC[CH]S	350.5
aminomethyl	CC(C)CC(CN)CO	[CH2]C(C)C + NC[CH]CO	372.6
2-hydroxyethyl	CC(C)CC(CO)CCO	[CH2]C(C)C + OC[CH]CCO	362.8
tert-butyl	CC(C)CC(CO)C(C)(C)C	[CH2]C(C)C + CC(C)(C)[CH]CO	354.5
ethynyl	C#CC(CO)CC(C)C	C#C[CH]CO + [CH2]C(C)C	333.9
4-fluorophenyl	CC(C)CC(CO)c1ccc(F)cc1	[CH2]C(C)C + OC[CH]c1ccc(F)cc1	328.1

### Deprotonation enthalpy

substituent	molecule	product	deprotonation enthalpy (kJ/mol)
isopropyl	CC(C)CC(O)CN[N+](=O)[O-]	CC(C)CC([O-])CN[N+](=O)[O-]	1458.8
methylsulfonyl	CS(=O)(=O)CC(O)CN[N+](=O)[O-]	CS(=O)(=O)CC([O-])CN[N+](=O)[O-]	1414.8
fluoro	O=[N+]([O-])NCC(O)CF	O=[N+]([O-])NCC([O-])CF	1445.9
ethynyl	C#CCC(O)CN[N+](=O)[O-]	C#CCC([O-])CN[N+](=O)[O-]	1460.7
acetamido	CC(=O)NCC(O)CN[N+](=O)[O-]	CC(=O)NCC([O-])CN[N+](=O)[O-]	1448.9
carbamoyl	NC(=O)CC(O)CN[N+](=O)[O-]	NC(=O)CC([O-])CN[N+](=O)[O-]	1422.9